# Effects of one substituent (computed, isolated molecules)

## Length of the C-C bond

substituent: molecule, length of the C-C bond (Å)
ethynyl: C#Cc1cccc(CC=O)c1, 1.506
azido: [N-]=[N+]=Nc1cccc(CC=O)c1, 1.507
peroxycarboxy: O=CCc1cccc(C(=O)OO)c1, 1.507
chloromethyl: O=CCc1cccc(CCl)c1, 1.507
H: O=CCc1ccccc1, 1.507
amino: Nc1cccc(CC=O)c1, 1.508
tert-butyl: CC(C)(C)c1cccc(CC=O)c1, 1.508

## Length of the C=O bond

substituent: molecule, length of the C=O bond (Å)
H: CC(=O)N(C)Cc1ccc(F)cc1, 1.223
2-furyl: CN(Cc1ccc(F)cc1)C(=O)Cc1ccco1, 1.223
fluoro: CN(Cc1ccc(F)cc1)C(=O)CF, 1.224
allyl: C=CCCC(=O)N(C)Cc1ccc(F)cc1, 1.225
methylthio: CSCC(=O)N(C)Cc1ccc(F)cc1, 1.226
silyl: CN(Cc1ccc(F)cc1)C(=O)C[SiH3], 1.229

## Length of the N:N bond

substituent: molecule, length of the N:N bond (Å)
acetyl: CC(=O)c1cc(N(C)C)n[nH]1, 1.342
nitro: CN(C)c1cc([N+](=O)[O-])[nH]n1, 1.344
aminomethyl: CN(C)c1cc(CN)[nH]n1, 1.354
hydroxymethyl: CN(C)c1cc(CO)[nH]n1, 1.355
isopropyl: CC(C)c1cc(N(C)C)n[nH]1, 1.356
methyl: Cc1cc(N(C)C)n[nH]1, 1.358
fluoro: CN(C)c1cc(F)[nH]n1, 1.365
hydroxy: CN(C)c1cc(O)[nH]n1, 1.367